## Electron affinities of radicals, calculated (gas phase, 298.15 K, machine-learned potential, ±3 kJ/mol)

radical	anion	electron affinity (kJ/mol)
CCc1nccc2ccc(NC[NH])cc12	CCc1nccc2ccc(NC[NH-])cc12	159.0
CCc1nc(N[CH]S(N)(=O)=O)cc(C(C)=O)c1N[Si](C)(C)C	CCc1nc(N[CH-]S(N)(=O)=O)cc(C(C)=O)c1N[Si](C)(C)C	198.9
CCc1nc(OC2c3n[nH]nc3C2C=N[O])ns1	CCc1nc(OC2c3n[nH]nc3C2C=N[O-])ns1	204.3
CCc1nccc2ccc([N]CN)cc12	CCc1nccc2ccc([N-]CN)cc12	213.5
[CH2]C(=O)c1cnc(CC)c(SCC(C)COC(F)(F)F)n1	[CH2-]C(=O)c1cnc(CC)c(SCC(C)COC(F)(F)F)n1	237.4
CCc1nc([N]CS(N)(=O)=O)cc(C(C)=O)c1N[Si](C)(C)C	CCc1nc([N-]CS(N)(=O)=O)cc(C(C)=O)c1N[Si](C)(C)C	262.8
CCc1nc(NCS(N)(=O)=O)cc(C(C)=O)c1[N][Si](C)(C)C	CCc1nc(NCS(N)(=O)=O)cc(C(C)=O)c1[N-][Si](C)(C)C	275.8
[CH2]C(=O)c1cc(NCS(N)(=O)=O)nc(CC)c1N[Si](C)(C)C	[CH2-]C(=O)c1cc(NCS(N)(=O)=O)nc(CC)c1N[Si](C)(C)C	287.7
CCc1ncnc([NH])n1	CCc1ncnc([NH-])n1	296.0
CCC1=N[N]C=N1	CCc1nc[n-]n1	312.7
CCc1nc(NCS([NH])(=O)=O)cc(C(C)=O)c1N[Si](C)(C)C	CCc1nc(NCS([NH-])(=O)=O)cc(C(C)=O)c1N[Si](C)(C)C	340.7
CCC1=N[N]C=C1C=O	CCc1n[n-]cc1C=O	348.9
CCc1nc(OC2C3=N[N]N=C3C2C=NO)ns1	CCc1nc(OC2c3n[n-]nc3C2C=NO)ns1	369.7
CCC1=NC(C=O)=N[N]1	CCc1nc(C=O)n[n-]1	373.1
CCC1=Nc2cc(OC(F)(F)F)c(C#N)cc2[N]1	CCc1nc2cc(OC(F)(F)F)c(C#N)cc2[n-]1	382.0